Bond lengths and angles, computed (gas phase, atoms numbered as in the SMILES, hydrogens last)

NC/C=C\C=C\c1cccs1:

bond,length (Å)
N1-C2,1.465
C2-C3,1.495
C3=C4,1.344
C4-C5,1.448
C5=C6,1.347
C6-C7,1.447
C7:C8,1.374
C8:C9,1.419
C9:C10,1.365
C10:S11,1.714
S11:C7,1.726
N1-H12,1.012
N1-H13,1.011
C2-H14,1.092
C2-H15,1.093
C3-H16,1.083
C4-H17,1.085
C5-H18,1.084
C6-H19,1.085
C8-H20,1.080
C9-H21,1.079
C10-H22,1.077

angle,value (degrees)
N1-C2-C3,109.1
C2-C3-C4,126.7
C3-C4-C5,126.7
C4-C5-C6,122.3
C5-C6-C7,126.1
C6-C7-C8,126.5
C6-C7-S11,123.1
C8-C7-S11,110.4
C7-C8-C9,113.3
C8-C9-C10,112.3
C9-C10-S11,111.8
C10-S11-C7,92.2

O=C(F)NC(=O)n1cnnn1:

bond,length (Å)
O1=C2,1.176
C2-F3,1.340
C2-N4,1.380
N4-C5,1.375
C5=O6,1.191
C5-N7,1.427
N7:C8,1.349
C8:N9,1.306
N9:N10,1.370
N10:N11,1.280
N11:N7,1.355
N4-H12,1.010
C8-H13,1.074

angle,value (degrees)
O1-C2-F3,123.4
O1-C2-N4,129.3
F3-C2-N4,107.3
C2-N4-C5,123.3
N4-C5-O6,128.6
N4-C5-N7,110.5
O6-C5-N7,120.9
C5-N7-C8,128.4
C5-N7-N11,123.7
C8-N7-N11,107.9
N7-C8-N9,108.7
C8-N9-N10,105.8
N9-N10-N11,111.1
N10-N11-N7,106.5

C#CC/C=C/C(=O)OCO:

bond,length (Å)
C1#C2,1.204
C2-C3,1.459
C3-C4,1.500
C4=C5,1.332
C5-C6,1.475
C6=O7,1.212
C6-O8,1.342
O8-C9,1.439
C9-O10,1.380
C1-H11,1.062
C3-H12,1.093
C3-H13,1.093
C4-H14,1.084
C5-H15,1.080
C9-H16,1.089
C9-H17,1.083
O10-H18,0.963

angle,value (degrees)
C1-C2-C3,179.1
C2-C3-C4,114.5
C3-C4-C5,125.3
C4-C5-C6,119.9
C5-C6-O7,125.6
C5-C6-O8,111.4
O7-C6-O8,123.0
C6-O8-C9,113.7
O8-C9-O10,112.3

Nc1ccc(/C=N/C[N+](=O)[O-])cc1:

bond,length (Å)
N1-C2,1.388
C2:C3,1.396
C3:C4,1.386
C4:C5,1.394
C5-C6,1.460
C6=N7,1.274
N7-C8,1.428
C8-N9,1.508
N9=O10,1.222
N9-O11,1.222
C5:C12,1.399
C12:C13,1.381
C13:C2,1.402
N1-H14,1.005
N1-H15,1.005
C3-H16,1.082
C4-H17,1.083
C6-H18,1.095
C8-H19,1.086
C8-H20,1.086
C12-H21,1.081
C13-H22,1.082

angle,value (degrees)
N1-C2-C3,120.7
N1-C2-C13,120.3
C3-C2-C13,119.0
C2-C3-C4,120.1
C3-C4-C5,121.0
C4-C5-C6,119.3
C4-C5-C12,118.7
C6-C5-C12,122.0
C5-C6-N7,122.2
C6-N7-C8,121.2
N7-C8-N9,113.9
C8-N9-O10,117.2
C8-N9-O11,117.3
O10-N9-O11,125.3

CC(=O)c1cc([N+](=O)[O-])cc(S(C)(=O)=O)c1:

bond,length (Å)
C1-C2,1.504
C2=O3,1.211
C2-C4,1.503
C4:C5,1.395
C5:C6,1.382
C6-N7,1.473
N7=O8,1.221
N7-O9,1.220
C6:C10,1.387
C10:C11,1.387
C11-S12,1.772
S12-C13,1.766
S12=O14,1.430
S12=O15,1.432
C11:C16,1.391
C16:C4,1.393
C1-H17,1.090
C1-H18,1.085
C1-H19,1.090
C5-H20,1.079
C10-H21,1.080
C13-H22,1.088
C13-H23,1.086
C13-H24,1.086
C16-H25,1.081

angle,value (degrees)
C1-C2-O3,122.0
C1-C2-C4,118.3
O3-C2-C4,119.7
C2-C4-C5,118.1
C2-C4-C16,122.3
C5-C4-C16,119.7
C4-C5-C6,119.0
C5-C6-N7,118.9
C5-C6-C10,122.7
N7-C6-C10,118.4
C6-N7-O8,117.2
C6-N7-O9,117.4
O8-N7-O9,125.4
C6-C10-C11,117.4